Distorted molecules, computed forces (hartree/bohr, ±0.00018) and positions (bohr). Atoms in the order of the SMILES, hydrogens last

**C[Si](C)(C)CSCc1ccc(F)cc1**

Energy above the relaxed shape: 0.1051 hartree

{"atoms": ["C", "Si", "C", "C", "C", "S", "C", "C", "C", "C", "C", "F", "C", "C", "H", "H", "H", "H", "H", "H", "H", "H", "H", "H", "H", "H", "H", "H", "H", "H", "H"],
 "forces": [[0.0002, 0.0, 0.0002], [0.0002, -0.0003, -0.0003], [0.0, -0.0003, -0.0002], [0.0002, 0.0001, -0.0004], [-0.0004, 0.0, 0.0002], [0.001, 0.0006, 0.0011], [0.0099, 0.0015, -0.0031], [-0.1314, -0.0195, 0.0217], [0.1301, 0.164, -0.2053], [0.0503, -0.0841, 0.1079], [0.0127, -0.0176, 0.0222], [-0.0019, -0.0032, 0.0038], [-0.0036, -0.0013, 0.0018], [-0.0311, -0.0073, 0.0075], [0.0, -0.0001, -0.0001], [-0.0003, 0.0, 0.0], [0.0, 0.0001, 0.0], [-0.0001, 0.0003, 0.0004], [0.0, 0.0001, -0.0001], [0.0002, 0.0, 0.0001], [0.0001, -0.0001, 0.0002], [-0.0002, 0.0002, 0.0001], [-0.0001, -0.0001, 0.0001], [-0.0002, -0.0001, 0.0], [0.0, -0.0002, 0.0], [0.001, -0.0002, 0.0003], [0.0017, -0.0016, 0.0017], [-0.0333, -0.036, 0.0463], [-0.003, 0.0065, -0.0081], [0.0006, 0.0007, -0.0008], [-0.0026, -0.0023, 0.0027]],
 "positions": [[-2.234, -0.339, -6.942], [-1.068, -1.906, -4.008], [-2.67, -5.02, -3.566], [2.426, -2.335, -4.142], [-1.845, 0.111, -1.174], [-0.658, 3.27, -1.575], [-1.045, 4.511, 1.602], [0.415, 3.065, 3.553], [2.757, 2.786, 3.988], [4.425, 1.752, 5.333], [3.117, 0.317, 7.091], [4.435, -1.014, 8.804], [0.512, 0.206, 7.135], [-0.829, 1.598, 5.347], [-1.834, -1.499, -8.599], [-4.269, -0.027, -6.862], [-1.328, 1.491, -7.216], [-2.227, -6.294, -5.128], [-2.062, -5.933, -1.82], [-4.719, -4.807, -3.493], [3.131, -3.189, -2.403], [2.966, -3.559, -5.712], [3.38, -0.525, -4.385], [-3.883, 0.158, -0.847], [-0.947, -0.742, 0.481], [-0.392, 6.461, 1.481], [-3.051, 4.539, 2.069], [4.04, 4.217, 2.152], [6.463, 1.778, 5.365], [-0.433, -0.942, 8.534], [-2.873, 1.535, 5.356]]}

**Cl[C@@H]1N[C@H]1Br**

Energy above the relaxed shape: 0.0094 hartree

{"atoms": ["Cl", "C", "N", "C", "Br", "H", "H", "H"],
 "forces": [[-0.0111, 0.0029, 0.0084], [0.1179, 0.0305, -0.001], [-0.0137, -0.0167, -0.003], [-0.0198, -0.0019, -0.0143], [0.0004, 0.0014, 0.0027], [-0.0729, -0.0161, 0.0068], [0.0005, 0.0027, 0.003], [-0.0012, -0.0029, -0.0026]],
 "positions": [[0.884, -2.139, -3.777], [-0.689, -0.684, -1.181], [0.304, 1.909, -0.644], [0.913, -0.103, 1.108], [-0.797, -0.299, 4.281], [-2.506, -1.121, -1.019], [-1.152, 2.992, -0.035], [2.885, -0.593, 1.278]]}